# Bonds broken and formed, calculated (gas phase, 298.15 K, bond dissociation enthalpies in kcal/mol, ±0.6 kcal/mol)

CC(C)c1ccnc(Br)n1 + chlorine (ClCl) → CC(Cl)c1ccnc(Br)n1 + chloromethane (CCl); broken C-C in CC(C)c1ccnc(Br)n1 77.5, Cl-Cl in chlorine (ClCl) 57.8; formed C-Cl in CC(Cl)c1ccnc(Br)n1 71.5, C-Cl in chloromethane (CCl) 83.6; ΔH 135.3 - 155.1 = -19.8 kcal/mol

COc1ccc(CC(=O)OP(=O)(O)O)cc1 + chloromethane (CCl) → dimethyl ether (COC) + O=C(Cc1ccc(Cl)cc1)OP(=O)(O)O; broken O-C in COc1ccc(CC(=O)OP(=O)(O)O)cc1 101.7, C-Cl in chloromethane (CCl) 83.6; formed O-C in dimethyl ether (COC) 83.5, C-Cl in O=C(Cc1ccc(Cl)cc1)OP(=O)(O)O 96.9; ΔH 185.3 - 180.4 = 4.9 kcal/mol

COCC(O)CC(C)(C)C + hydrogen chloride (Cl) → COCC(O)CC(C)(C)CCl + hydrogen ([H][H]); broken C-H in COCC(O)CC(C)(C)C 102.5, Cl-H in hydrogen chloride (Cl) 103.0; formed C-Cl in COCC(O)CC(C)(C)CCl 87.2, H-H in hydrogen ([H][H]) 104.1; ΔH 205.5 - 191.3 = 14.2 kcal/mol

C#CCC(=O)Nc1cccc(C(C)C)c1 + hydrogen ([H][H]) → CC(C)c1cccc(N)c1 + C#CCC=O; broken N-C in C#CCC(=O)Nc1cccc(C(C)C)c1 86.8, H-H in hydrogen ([H][H]) 104.1; formed N-H in CC(C)c1cccc(N)c1 90.6, C-H in C#CCC=O 90.2; ΔH 190.9 - 180.8 = 10.1 kcal/mol